# Computed deprotonation enthalpies (isolated molecules, 298.15 K, ±0.5 kcal/mol)

## NC(=O)C(N)CBr

{"ion_formed": "[NH-]C(=O)C(N)CBr", "atom": "N", "deprotonation_enthalpy_kcal_per_mol": 351.4}
{"ion_formed": "[NH-]C(CBr)C(N)=O", "atom": "N", "deprotonation_enthalpy_kcal_per_mol": 372.5}

## NC(=O)CC(N)CC(=O)O

{"ion_formed": "NC(=O)CC(N)CC(=O)[O-]", "atom": "O", "deprotonation_enthalpy_kcal_per_mol": 329.7}
{"ion_formed": "[NH-]C(=O)CC(N)CC(=O)O", "atom": "N", "deprotonation_enthalpy_kcal_per_mol": 343.2}
{"ion_formed": "NC(=O)[CH-]C(N)CC(=O)O", "atom": "C", "deprotonation_enthalpy_kcal_per_mol": 357.1}
{"ion_formed": "NC(=O)CC(N)[CH-]C(=O)O", "atom": "C", "deprotonation_enthalpy_kcal_per_mol": 357.2}

## NC(CBr)CCO

{"ion_formed": "NC(CBr)CC[O-]", "atom": "O", "deprotonation_enthalpy_kcal_per_mol": 365.3}

## NC(CC(=O)O)C(=O)O

{"ion_formed": "NC(CC(=O)O)C(=O)[O-]", "atom": "O", "deprotonation_enthalpy_kcal_per_mol": 321.1}
{"ion_formed": "NC([CH-]C(=O)O)C(=O)O", "atom": "C", "deprotonation_enthalpy_kcal_per_mol": 346.0}
{"ion_formed": "N[C-](CC(=O)O)C(=O)O", "atom": "C", "deprotonation_enthalpy_kcal_per_mol": 348.6}

## NC(CC(=O)O)C(F)(F)F

{"ion_formed": "NC(CC(=O)[O-])C(F)(F)F", "atom": "O", "deprotonation_enthalpy_kcal_per_mol": 333.7}
{"ion_formed": "NC([CH-]C(=O)O)C(F)(F)F", "atom": "C", "deprotonation_enthalpy_kcal_per_mol": 356.7}